Isomers (computed, isolated molecules, 298.15 K, ±0.3 kcal/mol)

**C13H26N4O4**

isomer: ΔH relative to the lowest isomer listed (kcal/mol)
CN[C@]12CCC[C@]1(C(N)=O)C[C@@H](CO)C[C@@](NO)(OC)N2: 0.0
CN[C@]12CCC[C@]1(C(N)=O)C[C@H](CO)C[C@](NO)(OC)N2: 1.5
CN[C@]12CCC[C@@]1(C(N)=O)C[C@H](CO)C[C@@](NO)(OC)N2: 3.2
CN[C@]12CCC[C@@]1(C(N)=O)C[C@@H](CO)C[C@](NO)(OC)N2: 4.3

**C6H8BNO6**

O=C(O)C[C@H]1C(=O)NC(=O)[C@H]1B(O)O: 0.0
O=C(O)C[C@H]1C(=O)NC(=O)[C@@H]1B(O)O: 1.1